**Vibrations (computed, gas phase, harmonic)**

**O=C(O)CNC(=O)CBr, C4H6BrNO3**

Vibrational wavenumbers, cm⁻¹: 34, 40, 69, 73, 173, 187, 271, 345, 452, 495, 525, 622, 629, 636, 653, 722, 888, 899, 1004, 1023, 1159, 1181, 1194, 1249, 1250, 1260, 1330, 1445, 1453, 1495, 1569, 1733, 1824, 3059, 3093, 3119, 3186, 3595, 3771
Zero-point energy: 2.957 eV
Entropy at 298.15 K (vibrations below 60 cm^-1 counted as 60): 427.2 J/(mol K)
Rotational constants (GHz): 1.888, 0.521, 0.410

**O=C(O)CNC(=O)CC1CC1, C7H11NO3**

Vibrational wavenumbers, cm⁻¹: 26, 41, 63, 69, 110, 162, 192, 271, 302, 325, 434, 488, 507, 524, 621, 637, 653, 682, 787, 822, 845, 887, 912, 950, 994, 1024, 1025, 1056, 1083, 1142, 1156, 1165, 1195, 1205, 1228, 1246, 1256, 1277, 1316, 1329, 1427, 1442, 1465, 1477, 1496, 1519, 1555, 1737, 1819, 3043, 3054, 3086, 3104, 3141, 3150, 3161, 3229, 3244, 3626, 3774
Zero-point energy: 4.932 eV
Entropy at 298.15 K (vibrations below 60 cm^-1 counted as 60): 451.2 J/(mol K)
Rotational constants (GHz): 1.776, 0.605, 0.462

**O=C(O)CNC(=O)CN[N+](=O)[O-], C4H7N3O5**

Vibrational wavenumbers, cm⁻¹: 19, 50, 59, 69, 86, 121, 177, 253, 278, 330, 371, 482, 502, 523, 582, 605, 622, 630, 654, 750, 762, 816, 886, 937, 993, 1027, 1058, 1127, 1167, 1194, 1245, 1253, 1294, 1324, 1376, 1383, 1448, 1461, 1473, 1496, 1563, 1670, 1754, 1821, 3061, 3085, 3097, 3150, 3563, 3611, 3772
Zero-point energy: 3.783 eV
Entropy at 298.15 K (vibrations below 60 cm^-1 counted as 60): 463.1 J/(mol K)
Rotational constants (GHz): 2.264, 0.388, 0.380

**O=C(O)CNC(=O)C[N+](=O)[O-], C4H6N2O5**

Vibrational wavenumbers, cm⁻¹: 35, 43, 52, 70, 93, 175, 274, 307, 363, 438, 475, 502, 560, 566, 627, 645, 673, 719, 808, 877, 885, 957, 1004, 1062, 1147, 1175, 1216, 1282, 1307, 1332, 1333, 1411, 1433, 1458, 1460, 1573, 1618, 1766, 1835, 3091, 3107, 3146, 3204, 3605, 3772
Zero-point energy: 3.315 eV
Entropy at 298.15 K (vibrations below 60 cm^-1 counted as 60): 439.0 J/(mol K)
Rotational constants (GHz): 2.720, 0.548, 0.515

**O=CCC(=O)NCBr, C4H6BrNO2**

Vibrational wavenumbers, cm⁻¹: 31, 59, 74, 116, 210, 289, 311, 409, 521, 570, 624, 719, 768, 786, 822, 946, 1011, 1045, 1151, 1237, 1266, 1267, 1311, 1357, 1421, 1436, 1476, 1576, 1758, 1780, 2961, 3042, 3095, 3137, 3219, 3537
Zero-point energy: 2.810 eV
Entropy at 298.15 K (vibrations below 60 cm^-1 counted as 60): 404.2 J/(mol K)
Rotational constants (GHz): 2.530, 0.667, 0.579

**O=CCC(=O)NCCl, C4H6ClNO2**

Vibrational wavenumbers, cm⁻¹: 34, 66, 82, 117, 210, 307, 334, 428, 530, 574, 712, 714, 769, 791, 833, 952, 1045, 1045, 1148, 1238, 1276, 1285, 1345, 1358, 1422, 1436, 1481, 1578, 1759, 1780, 2960, 3041, 3096, 3127, 3203, 3542
Zero-point energy: 2.828 eV
Entropy at 298.15 K (vibrations below 60 cm^-1 counted as 60): 393.6 J/(mol K)
Rotational constants (GHz): 2.756, 0.988, 0.806